# Reaction energies, computed (isolated molecules, 298.15 K, ±0.6 kcal/mol)

| reaction | type | ΔH (kcal/mol) | Gibbs energy of reaction (kcal/mol) | log10 K |
| --- | --- | --- | --- | --- |
| C=CCOCC=CCC#N + water (O) → CC(O)COCC=CCC#N | addition of water to the C=C bond | -13.6 | -2.3 | 1.7 |
| C=CCOCC=CCCl + bromine (BrBr) → ClCC=CCOCC(Br)CBr | addition of bromine to the C=C bond | -30.3 | -17.9 | 13.2 |
| C=CCOCC=CCF + hydrogen bromide (Br) → FCC=CCOCCCBr | addition of hydrogen bromide to the C=C bond | -18.7 | -7.4 | 5.4 |